**Computed vibrations (gas phase, harmonic)**

COc1ccc(N[C@H](C(=O)O)C(F)F)cc1, C10H11F2NO3:

Harmonic vibrations (cm^-1): 14, 39, 57, 72, 87, 101, 141, 167, 190, 247, 267, 295, 326, 368, 386, 424, 453, 508, 515, 548, 560, 616, 646, 676, 700, 725, 757, 805, 811, 821, 840, 896, 925, 933, 962, 966, 1027, 1083, 1112, 1134, 1154, 1183, 1183, 1201, 1214, 1242, 1268, 1285, 1290, 1328, 1341, 1366, 1397, 1406, 1420, 1444, 1480, 1507, 1517, 1526, 1559, 1645, 1674, 1842, 3021, 3062, 3089, 3141, 3160, 3174, 3184, 3209, 3224, 3553, 3572
Zero-point energy: 5.645 eV
Entropy at 298.15 K (vibrations below 60 cm^-1 counted as 60): 517.4 J/(mol K)
Rotational constants (GHz): 1.068, 0.248, 0.222

FC(F)CC(=S)OCC1CCC1, C8H12F2OS:

Harmonic vibrations (cm^-1): 18, 42, 54, 66, 95, 128, 173, 205, 243, 287, 338, 420, 446, 450, 549, 576, 625, 677, 776, 782, 810, 896, 903, 920, 940, 974, 984, 995, 1072, 1081, 1114, 1141, 1146, 1186, 1208, 1222, 1238, 1253, 1261, 1262, 1277, 1282, 1303, 1325, 1339, 1374, 1407, 1422, 1435, 1469, 1484, 1492, 1502, 1520, 3046, 3055, 3059, 3070, 3072, 3083, 3101, 3120, 3120, 3127, 3139, 3151
Zero-point energy: 5.290 eV
Entropy at 298.15 K (vibrations below 60 cm^-1 counted as 60): 474.6 J/(mol K)
Rotational constants (GHz): 1.349, 0.372, 0.314

Sn1cccc1, C4H5NS:

Harmonic vibrations (cm^-1): 140, 302, 308, 504, 598, 623, 708, 735, 852, 877, 890, 954, 1007, 1060, 1087, 1101, 1231, 1277, 1353, 1432, 1496, 1566, 2646, 3249, 3260, 3277, 3282
Zero-point energy: 2.220 eV
Entropy at 298.15 K (vibrations below 60 cm^-1 counted as 60): 313.8 J/(mol K)
Rotational constants (GHz): 8.881, 2.184, 1.774